Computed positions (Å), a relaxed molecule. Atoms in the order of the SMILES, hydrogens last

C=C[C@@H](C=O)C[C@@H](C)C=C

Bonds of each atom but hydrogen, with their lengths:
C1: C2 1.332, H11 1.082, H12 1.080
C2: C1 1.332, C3 1.505, H13 1.085
C3: C2 1.505, C4 1.516, C6 1.524, H14 1.094
C4: C3 1.516, O5 1.207, H15 1.105
O5: C4 1.207
C6: C3 1.524, C7 1.533, H16 1.094, H17 1.092
C7: C6 1.533, C8 1.526, C9 1.499, H18 1.092
C8: C7 1.526, H19 1.088, H20 1.090, H21 1.092
C9: C7 1.499, C10 1.333, H22 1.087
C10: C9 1.333, H23 1.080, H24 1.082

C3 [C@@H]: H14, C4, C6 clockwise seen from C2
C7 [C@@H]: H18, C8, C9 clockwise seen from C6

{"atoms": ["C", "C", "C", "C", "O", "C", "C", "C", "C", "C", "H", "H", "H", "H", "H", "H", "H", "H", "H", "H", "H", "H", "H", "H"],
 "positions": [[-2.408, 0.126, -2.547], [-2.11, -0.415, -1.367], [-1.107, 0.155, -0.4], [-1.898, 0.745, 0.751], [-1.922, 0.297, 1.871], [-0.099, -0.89, 0.064], [1.058, -0.319, 0.891], [1.948, -1.457, 1.384], [1.86, 0.66, 0.088], [2.043, 1.941, 0.408], [-1.916, 1.025, -2.893], [-3.146, -0.32, -3.198], [-2.618, -1.318, -1.044], [-0.599, 0.991, -0.89], [-2.505, 1.629, 0.485], [0.309, -1.396, -0.816], [-0.62, -1.644, 0.658], [0.642, 0.201, 1.757], [2.768, -1.076, 1.99], [1.373, -2.163, 1.983], [2.378, -2.0, 0.54], [2.321, 0.267, -0.815], [2.643, 2.598, -0.205], [1.6, 2.36, 1.302]]}